# Computed bonds broken and formed (gas phase, 298.15 K, bond dissociation enthalpies in kJ/mol, from a machine-learned potential, ±3 kJ/mol)

CC(=O)NC1CCC(C(C)=O)CC1 + OO → CC(=O)NC1CCC(O)CC1 + CC(=O)O: ΔH -305.4 kJ/mol
  broken: C-C in CC(=O)NC1CCC(C(C)=O)CC1 344.4, O-O in OO 209.5
  formed: C-O in CC(=O)NC1CCC(O)CC1 401.8, C-O in CC(=O)O 457.5